Distorted molecules, calculated positions (Å) and forces (kcal/mol/Å, ±0.2). Atoms in the order of the SMILES, hydrogens last

N#Cc1cccc(/C=C\CC(=O)O)c1:

Energy above the relaxed shape: 7.8 kcal/mol

atom x y z Fx Fy Fz
N1 -2.845 4.249 -2.033 0.8 -1.5 0.4
C2 -2.321 3.245 -1.787 -0.9 1.6 -0.1
C3 -1.671 2.002 -1.487 0.2 -1.9 0.2
C4 -1.414 1.086 -2.510 -0.3 0.9 -0.2
C5 -0.797 -0.115 -2.200 -0.5 -2.0 -1.3
C6 -0.425 -0.404 -0.891 -2.5 1.0 -6.7
C7 -0.661 0.515 0.137 8.5 -6.2 -33.7
C8 -0.224 0.225 1.467 -103.5 58.4 70.9
C9 0.813 -0.329 2.006 56.9 -30.0 4.0
C10 1.962 -0.843 1.185 6.9 -5.4 2.2
C11 1.913 -2.348 1.094 1.6 2.3 0.6
O12 1.521 -2.980 0.148 -0.7 -0.9 -0.9
O13 2.338 -2.928 2.233 -0.1 -0.2 0.2
C14 -1.305 1.715 -0.174 -0.1 0.7 4.4
H15 -1.709 1.318 -3.523 0.2 -0.1 0.2
H16 -0.610 -0.840 -2.979 -0.2 0.4 0.1
H17 0.027 -1.361 -0.670 0.4 0.5 0.1
H18 -0.997 0.641 2.274 35.9 -19.4 -38.7
H19 0.917 -0.436 3.079 -4.2 1.9 -2.0
H20 1.940 -0.445 0.175 -0.2 0.2 0.3
H21 2.897 -0.562 1.666 1.5 -0.1 -0.3
H22 2.237 -3.881 2.109 -0.1 -0.2 0.1
H23 -1.516 2.433 0.606 0.4 0.0 0.3

C=C[C@@H](CCl)OC(=O)CN(C)C:

Energy above the relaxed shape: 9.4 kcal/mol

atom x y z Fx Fy Fz
C1 3.083 1.364 0.888 8.3 5.4 3.8
C2 2.536 1.245 -0.329 8.7 -5.3 4.0
C3 1.139 1.695 -0.684 13.5 -4.7 39.4
C4 1.181 2.656 -1.824 -29.7 -3.2 -1.6
Cl5 -0.476 3.290 -2.157 8.5 -0.1 1.1
O6 0.367 0.545 -1.068 7.3 9.8 -13.7
C7 -0.282 -0.090 -0.109 -9.6 27.2 102.1
O8 -0.280 0.257 1.110 4.4 -21.9 -85.9
C9 -1.060 -1.244 -0.648 8.9 -28.9 -29.7
N10 -1.844 -2.037 0.264 22.1 -9.6 -2.4
C11 -1.036 -2.787 1.247 -2.1 46.5 12.0
C12 -2.949 -1.316 0.845 18.3 0.4 24.8
H13 4.116 1.067 1.149 -17.6 0.6 -12.4
H14 2.547 1.832 1.710 -3.3 -2.6 -4.4
H15 3.100 0.773 -1.130 -0.5 0.8 0.5
H16 0.703 2.121 0.240 -0.6 -1.2 -15.7
H17 1.820 3.482 -1.601 7.1 11.1 2.9
H18 1.487 2.157 -2.719 6.5 -4.6 -12.1
H19 -1.716 -0.858 -1.454 6.3 -2.0 8.5
H20 -0.299 -1.902 -1.191 -22.1 15.6 16.0
H21 -0.245 -3.312 0.717 -1.1 -3.2 3.3
H22 -0.580 -2.062 2.022 -11.1 -26.9 -22.8
H23 -1.718 -3.461 1.754 4.1 -6.0 1.8
H24 -3.514 -0.901 0.050 -13.8 15.1 -14.3
H25 -2.631 -0.542 1.580 -5.1 -5.8 -11.3
H26 -3.574 -2.025 1.360 -7.4 -6.6 5.9

N#Cc1ccc([C@@H]2CC[C@@H](Cl)C2=O)cc1:

Energy above the relaxed shape: 141.5 kcal/mol

atom x y z Fx Fy Fz
N1 5.523 0.867 0.917 451.0 133.1 100.0
C2 4.547 0.582 0.710 -382.4 -119.7 -88.7
C3 3.293 0.193 0.384 -190.3 -9.4 -66.6
C4 2.399 0.994 -0.533 -8.7 -117.3 107.3
C5 0.912 0.576 -0.601 175.4 229.1 -142.1
C6 0.512 -0.469 -0.103 -167.0 -110.6 34.1
C7 -1.039 -0.857 -0.332 66.0 -51.7 75.0
C8 -1.790 -0.155 -1.383 27.5 -66.3 -70.3
C9 -2.379 1.037 -0.747 -145.4 -64.1 -26.2
C10 -2.938 0.518 0.638 64.7 -83.9 -109.2
Cl11 -4.391 -0.513 0.478 3.8 14.7 0.0
C12 -1.756 -0.520 0.975 -48.2 56.6 -2.5
O13 -1.578 -0.780 2.120 25.0 -26.2 16.2
C14 1.310 -1.077 0.786 -195.6 -186.5 64.0
C15 2.505 -0.999 1.008 278.2 137.5 -1.0
H16 2.797 1.834 -0.958 12.3 47.0 -28.7
H17 0.481 1.224 -1.377 -15.7 -11.9 14.0
H18 -1.015 -1.970 -0.294 -4.7 13.0 -16.9
H19 -1.044 -0.003 -2.251 -34.2 6.6 24.4
H20 -2.544 -0.923 -1.767 15.2 32.0 9.0
H21 -1.672 1.727 -0.688 59.9 80.4 17.6
H22 -3.260 1.295 -1.429 28.7 12.9 25.0
H23 -2.995 1.241 1.308 -18.7 65.4 75.0
H24 0.912 -2.050 1.383 1.0 53.6 -32.7
H25 3.134 -1.414 1.732 2.1 -34.6 23.3

COC(=O)C[C@@H](CO)CC(=O)O:

Energy above the relaxed shape: 5.7 kcal/mol

atom x y z Fx Fy Fz
C1 2.709 -0.532 1.418 -0.5 1.0 0.6
O2 1.925 0.159 0.435 2.7 -2.5 4.5
C3 1.285 -0.635 -0.430 1.8 19.9 -6.2
O4 1.386 -1.842 -0.409 -5.7 5.2 -3.9
C5 0.450 0.231 -1.381 -40.8 -134.1 -5.6
C6 -1.066 0.146 -0.979 10.2 15.1 -1.2
C7 -1.759 -1.192 -1.237 6.3 -0.4 -2.1
O8 -1.425 -2.210 -0.318 0.0 -0.5 0.0
C9 -1.283 0.585 0.463 -1.7 -0.3 -0.3
C10 -0.826 1.989 0.735 -0.1 0.1 0.8
O11 -0.590 2.830 -0.095 0.0 -0.2 0.1
O12 -0.731 2.234 2.058 -0.1 -0.2 -0.7
H13 2.071 -1.180 2.015 0.4 0.1 0.0
H14 3.474 -1.130 0.934 0.4 -0.3 -0.2
H15 3.152 0.243 2.031 0.0 -0.3 0.1
H16 0.779 1.175 -1.415 27.4 78.6 -1.9
H17 0.524 -0.301 -2.366 1.6 17.8 14.1
H18 -1.546 0.878 -1.633 -2.5 -0.2 0.7
H19 -1.554 -1.507 -2.266 -0.2 -0.2 0.1
H20 -2.836 -1.050 -1.145 0.9 1.0 0.2
H21 -0.493 -2.424 -0.436 -0.4 0.0 0.2
H22 -2.348 0.546 0.706 0.0 0.2 0.4
H23 -0.801 -0.090 1.168 0.3 -0.1 0.2
H24 -0.469 3.159 2.142 0.1 0.3 0.1

COC(=O)[C@@H]1C[C@@H]1C:

Energy above the relaxed shape: 31.7 kcal/mol

atom x y z Fx Fy Fz
C1 -2.771 1.172 -0.676 -8.1 0.6 -0.5
O2 -1.348 1.313 -0.714 8.4 -36.1 5.7
C3 -0.673 0.164 -0.531 -78.0 -127.3 22.6
O4 -1.328 -1.109 -0.307 87.8 176.4 -30.7
C5 0.785 0.394 -0.583 -13.6 -11.1 0.7
C6 1.681 -0.796 -0.823 2.1 -2.1 2.3
C7 1.668 -0.165 0.525 2.6 -3.7 1.2
C8 1.094 -0.879 1.717 -0.6 -0.7 0.6
H9 -3.167 2.165 -0.854 0.8 0.3 0.0
H10 -3.103 0.482 -1.449 1.5 0.0 0.9
H11 -3.090 0.798 0.293 1.5 -0.4 -0.5
H12 1.074 1.349 -0.993 -2.6 0.7 -0.3
H13 2.533 -0.649 -1.468 -0.3 0.9 -0.1
H14 1.167 -1.741 -0.920 -0.9 0.6 -0.1
H15 2.508 0.481 0.744 -0.9 0.7 -0.5
H16 0.733 -0.171 2.463 0.2 0.1 -0.1
H17 0.266 -1.522 1.427 -0.4 0.7 -0.8
H18 1.861 -1.496 2.184 0.5 0.3 -0.3

N#Cc1ccc(COC(=O)/C=C\C2CCC2)cc1:

Energy above the relaxed shape: 58.3 kcal/mol

atom x y z Fx Fy Fz
N1 -0.295 3.446 5.918 3.0 87.3 65.5
C2 -0.382 2.535 5.270 10.4 -114.4 -93.0
C3 -0.364 1.358 4.349 -216.1 61.8 101.5
C4 0.643 0.944 3.715 153.5 -23.4 -46.6
C5 0.606 -0.192 2.935 -10.0 -9.1 -15.2
C6 -0.570 -0.809 2.771 -68.9 -53.0 -39.6
C7 -0.694 -2.027 1.787 -23.5 -29.2 76.9
O8 -1.350 -1.761 0.552 5.0 -4.8 26.7
C9 -0.536 -1.219 -0.338 80.3 26.8 -9.4
O10 0.689 -1.020 -0.151 -58.7 -13.4 0.5
C11 -1.235 -0.872 -1.544 63.4 37.9 -72.7
C12 -0.649 -0.307 -2.718 -118.9 -61.9 72.3
C13 0.693 0.042 -2.957 -3.6 29.1 -85.9
C14 0.849 1.468 -3.627 53.0 -36.3 4.7
C15 2.001 0.769 -4.600 -21.5 26.2 73.8
C16 1.285 -0.548 -4.282 31.4 -16.0 8.1
C17 -1.804 -0.411 3.410 94.0 58.3 10.6
C18 -1.756 0.709 4.202 116.9 -14.1 -29.0
H19 1.617 1.418 3.825 -6.5 3.4 1.8
H20 1.410 -0.582 2.368 21.2 2.0 -5.3
H21 0.279 -2.491 1.684 3.5 3.1 -13.1
H22 -1.334 -2.828 2.357 19.7 34.5 -31.1
H23 -2.238 -1.122 -1.556 -42.8 -7.0 -3.6
H24 -1.476 -0.260 -3.483 32.9 9.2 6.4
H25 1.269 -0.093 -2.127 39.7 -6.5 45.7
H26 -0.018 1.737 -4.165 -21.2 3.9 -16.8
H27 1.097 2.252 -2.924 7.7 5.5 -2.1
H28 2.978 0.828 -3.998 -28.8 0.3 -33.5
H29 1.983 1.145 -5.596 13.7 2.9 -15.2
H30 0.517 -0.811 -4.981 -14.1 5.2 -9.0
H31 1.948 -1.431 -4.251 -7.7 7.0 9.7
H32 -2.675 -0.890 3.267 -63.1 -41.6 -14.3
H33 -2.564 1.023 4.736 -43.7 26.3 31.6